Computed enthalpies of homolysis (gas phase, 298.15 K, some bonds left out, ±2 kJ/mol):

COC(C)=NCS(C)=O

bond: radicals formed | enthalpy of homolysis (kJ/mol)
- C-O: [CH3] + CC([O])=NCS(C)=O | 303.8
- C-O: C[O] + C[C]=NCS(C)=O | 415.7
- C-C: CO[C]=NCS(C)=O + [CH3] | 410.2
- C-N: COC(C)=[N] + [CH2]S(C)=O | 344.1
- C-S: [CH2]N=C(C)OC + C[S]=O | 190.2
- C-S: COC(C)=NC[S]=O + [CH3] | 235.2
- C-H: [CH2]OC(C)=NCS(C)=O + [H] | 415.2
- C-H: [CH2]C(=NCS(C)=O)OC + [H] | 402.1
- C-H: COC(C)=N[CH]S(C)=O + [H] | 379.1
- C-H: [CH2]S(=O)CN=C(C)OC + [H] | 426.7

COC(C)=NC[N+](=O)[O-]

- C-O: C[O] + C[C]=NC[N+](=O)[O-] | 416.7
- C-C: CO[C]=NC[N+](=O)[O-] + [CH3] | 406.6
- C-N: COC(C)=[N] + [CH2][N+](=O)[O-] | 339.3
- C-H: [CH2]OC(C)=NC[N+](=O)[O-] + [H] | 418.7
- C-H: [CH2]C(=NC[N+](=O)[O-])OC + [H] | 406.6
- C-H: COC(C)=N[CH][N+](=O)[O-] + [H] | 359.1
- C-N: [CH2]N=C(C)OC + O=[N+][O-] | 213.4